Distorted molecules, calculated positions (Å), relaxed positions (Å), forces (eV/Å, ±0.009) and work on the way back, half of force times distance (eV). Atoms in the order of the SMILES, hydrogens last

O=C(CC1CCC1)NC[N+](=O)[O-]:

Positions:
O1 1.678 -1.566 -0.310
C2 1.258 -0.826 0.511
C3 1.273 0.712 0.342
C4 -0.046 1.137 -0.177
C5 -0.165 2.641 -0.717
C6 -1.024 2.111 -1.880
C7 -0.451 0.712 -1.677
N8 0.686 -1.289 1.640
C9 0.289 -2.635 1.701
N10 -1.058 -2.914 0.960
O11 -1.638 -1.988 0.450
O12 -1.296 -4.075 0.866
H13 1.479 1.169 1.327
H14 2.092 0.933 -0.325
H15 -0.846 0.959 0.492
H16 -0.571 3.349 -0.021
H17 0.821 3.000 -1.091
H18 -0.918 2.581 -2.824
H19 -2.143 2.163 -1.650
H20 0.468 0.593 -2.277
H21 -1.103 -0.147 -1.745
H22 0.110 -0.624 2.180
H23 1.024 -3.238 1.252
H24 0.030 -2.937 2.707

Relaxed positions:
O1 1.685 -1.566 -0.329
C2 1.254 -0.799 0.504
C3 1.279 0.698 0.361
C4 -0.045 1.179 -0.215
C5 -0.159 2.641 -0.697
C6 -1.042 2.133 -1.858
C7 -0.439 0.728 -1.639
N8 0.653 -1.266 1.663
C9 0.274 -2.619 1.726
N10 -1.004 -2.910 0.938
O11 -1.622 -1.972 0.469
O12 -1.313 -4.085 0.867
H13 1.470 1.172 1.327
H14 2.092 0.949 -0.318
H15 -0.864 0.953 0.471
H16 -0.576 3.375 -0.010
H17 0.804 3.000 -1.063
H18 -0.912 2.596 -2.833
H19 -2.097 2.156 -1.590
H20 0.453 0.579 -2.250
H21 -1.086 -0.140 -1.733
H22 0.120 -0.605 2.200
H23 1.024 -3.255 1.272
H24 0.050 -2.940 2.737

Forces:
O1 1.076 -1.660 -1.995
C2 -0.141 2.678 0.188
C3 0.539 -1.359 1.416
C4 0.023 1.743 -3.005
C5 0.813 -1.098 -0.079
C6 -1.989 0.145 1.119
C7 0.798 0.196 1.147
N8 -1.694 0.566 2.108
C9 -1.391 0.880 0.817
N10 2.465 1.207 -0.288
O11 -0.711 0.577 -0.052
O12 -1.050 -1.952 -0.029
H13 -0.030 -0.037 -0.348
H14 0.079 0.157 -0.258
H15 -0.826 -0.367 0.677
H16 -0.259 0.460 0.180
H17 -0.612 -0.270 0.327
H18 0.329 0.346 -0.931
H19 1.477 -0.182 -0.056
H20 -0.422 -0.207 0.298
H21 -0.047 -0.172 -0.257
H22 0.711 -0.640 -0.552
H23 0.537 -0.928 -0.583
H24 0.329 -0.082 0.157

Work:
O1 0.023
C2 0.036
C3 0.025
C4 0.094
C5 0.002
C6 0.032
C7 0.028
N8 0.059
C9 0.028
N10 0.072
O11 -0.002
O12 0.019
H13 0.000
H14 0.000
H15 0.001
H16 0.008
H17 0.010
H18 0.008
H19 0.033
H20 0.009
H21 -0.003
H22 -0.008
H23 0.002
H24 0.006

Sum of the work: 0.480 eV. Energy above the relaxed shape: 0.485 eV

CC(C)/C(O)=C\C(=O)Cc1ccncc1:

Positions:
C1 2.302 -0.577 -2.330
C2 2.197 -1.317 -1.013
C3 3.410 -2.030 -0.686
C4 1.812 -0.383 0.071
O5 2.745 0.386 0.428
C6 0.648 -0.297 0.657
C7 -0.627 -1.106 0.409
O8 -0.708 -1.841 -0.537
C9 -1.757 -0.839 1.338
C10 -2.408 0.578 0.922
C11 -2.319 1.734 1.907
C12 -2.851 2.893 1.517
N13 -3.482 3.134 0.403
C14 -3.568 2.032 -0.522
C15 -3.055 0.899 -0.281
H16 2.598 -1.275 -3.158
H17 1.363 -0.134 -2.658
H18 3.020 0.233 -2.292
H19 1.331 -2.050 -1.094
H20 3.765 -2.809 -1.384
H21 4.418 -1.286 -0.596
H22 3.440 -2.619 0.331
H23 2.568 1.117 1.077
H24 0.485 0.502 1.426
H25 -2.420 -1.662 1.097
H26 -1.400 -0.776 2.348
H27 -1.911 1.587 2.767
H28 -2.818 3.665 2.269
H29 -4.011 2.306 -1.427
H30 -3.023 0.006 -0.966

Relaxed positions:
C1 2.318 -0.618 -2.348
C2 2.201 -1.344 -1.006
C3 3.505 -2.053 -0.647
C4 1.813 -0.365 0.057
O5 2.844 0.445 0.394
C6 0.608 -0.237 0.652
C7 -0.591 -1.028 0.364
O8 -0.715 -1.821 -0.553
C9 -1.767 -0.759 1.298
C10 -2.373 0.584 0.990
C11 -2.332 1.639 1.894
C12 -2.885 2.864 1.535
N13 -3.463 3.100 0.356
C14 -3.499 2.081 -0.507
C15 -2.976 0.823 -0.244
H16 2.597 -1.329 -3.125
H17 1.370 -0.160 -2.627
H18 3.083 0.157 -2.303
H19 1.395 -2.068 -1.076
H20 3.729 -2.801 -1.407
H21 4.336 -1.352 -0.602
H22 3.431 -2.559 0.315
H23 2.544 1.085 1.047
H24 0.497 0.523 1.419
H25 -2.492 -1.553 1.138
H26 -1.431 -0.783 2.336
H27 -1.882 1.515 2.871
H28 -2.862 3.696 2.228
H29 -3.972 2.283 -1.459
H30 -3.030 0.040 -0.989

Forces:
C1 0.032 -0.363 -1.423
C2 -2.775 -0.761 -0.701
C3 5.833 -1.047 2.488
C4 -1.752 -1.743 -1.008
O5 4.667 3.962 1.482
C6 -4.581 0.090 1.943
C7 3.143 1.933 -0.054
O8 -0.841 -1.123 -0.795
C9 -1.254 1.864 -1.709
C10 0.958 2.112 3.896
C11 -1.490 -5.319 -7.354
C12 -0.759 1.823 0.801
N13 -0.846 -1.676 -2.947
C14 -1.397 7.999 1.762
C15 3.373 -8.498 0.862
H16 -0.095 0.539 0.833
H17 -0.186 -0.071 0.265
H18 0.336 0.052 0.098
H19 1.083 0.877 0.030
H20 -0.629 0.529 -0.173
H21 -2.778 -1.751 -0.242
H22 -0.504 1.362 -1.649
H23 -0.387 -1.449 -0.965
H24 0.412 -0.721 -0.616
H25 -0.543 0.052 0.628
H26 -0.201 -0.109 0.495
H27 2.514 -0.770 5.247
H28 -0.073 0.681 -0.180
H29 -0.742 0.217 -1.135
H30 -0.516 1.308 0.122

Work:
C1 0.021
C2 0.002
C3 0.338
C4 -0.010
O5 0.323
C6 0.089
C7 0.133
O8 -0.002
C9 0.115
C10 0.156
C11 0.310
C12 -0.006
N13 0.090
C14 0.161
C15 0.472
H16 -0.001
H17 0.004
H18 0.008
H19 0.027
H20 0.015
H21 0.172
H22 0.056
H23 0.042
H24 -0.003
H25 0.035
H26 0.001
H27 0.337
H28 0.016
H29 0.001
H30 0.023

Sum of the work: 2.926 eV. Energy above the relaxed shape: 2.927 eV

C=CO[C@H](/C=C/CCO)C(F)(F)F:

Positions:
C1 -0.530 -1.018 2.411
C2 0.804 -1.178 2.438
O3 1.911 -0.363 1.660
C4 1.365 0.832 1.008
C5 0.827 0.220 -0.464
C6 -0.311 0.347 -0.800
C7 -0.905 -0.047 -2.169
C8 -2.036 -0.939 -2.050
O9 -2.993 -0.132 -1.484
C10 2.446 1.730 0.773
F11 3.467 1.102 0.168
F12 2.110 2.668 0.018
F13 2.818 2.188 1.866
H14 -1.152 -1.633 2.971
H15 -1.036 -0.271 1.729
H16 1.317 -1.991 3.041
H17 0.541 1.262 1.393
H18 1.597 -0.515 -0.890
H19 -1.056 1.055 -0.341
H20 -0.982 0.717 -2.914
H21 0.042 -0.569 -2.664
H22 -1.917 -1.756 -1.405
H23 -2.452 -1.363 -2.934
H24 -3.822 -0.648 -1.409

Relaxed positions:
C1 -0.483 -1.019 2.364
C2 0.844 -1.105 2.429
O3 1.772 -0.355 1.780
C4 1.292 0.685 0.948
C5 0.847 0.179 -0.387
C6 -0.337 0.478 -0.917
C7 -0.822 -0.035 -2.234
C8 -2.067 -0.891 -2.077
O9 -3.080 -0.070 -1.509
C10 2.466 1.647 0.818
F11 3.510 1.080 0.213
F12 2.104 2.711 0.097
F13 2.873 2.083 2.008
H14 -1.062 -1.691 2.977
H15 -1.012 -0.327 1.729
H16 1.341 -1.830 3.057
H17 0.493 1.240 1.446
H18 1.551 -0.463 -0.905
H19 -1.023 1.113 -0.368
H20 -1.068 0.802 -2.891
H21 -0.044 -0.625 -2.718
H22 -1.851 -1.741 -1.424
H23 -2.380 -1.271 -3.053
H24 -3.868 -0.599 -1.383

Forces:
C1 1.443 2.236 -2.311
C2 2.258 0.587 -0.775
O3 -3.780 -0.506 2.285
C4 -0.245 -7.056 -4.610
C5 12.336 -1.676 5.673
C6 -12.452 3.571 -4.927
C7 5.878 -2.182 -0.753
C8 -1.122 -0.311 -0.417
O9 -3.275 0.762 1.142
C10 0.951 -3.264 -1.439
F11 0.738 -0.340 -0.030
F12 -1.458 3.887 -3.007
F13 2.479 2.270 4.766
H14 -0.747 -1.050 0.971
H15 0.735 -0.922 1.012
H16 -0.514 1.411 -1.002
H17 -2.485 1.454 2.056
H18 -1.160 1.396 0.327
H19 1.024 -0.769 0.304
H20 -0.818 1.062 0.291
H21 -1.885 0.213 0.778
H22 1.088 -1.338 1.015
H23 0.251 -0.152 -1.385
H24 0.761 0.720 0.037

Work:
C1 0.087
C2 0.070
O3 0.398
C4 0.666
C5 0.376
C6 0.684
C7 0.255
C8 0.016
O9 0.152
C10 0.113
F11 0.019
F12 -0.031
F13 0.287
H14 0.000
H15 0.035
H16 0.099
H17 0.098
H18 0.061
H19 -0.010
H20 0.084
H21 0.054
H22 0.016
H23 0.084
H24 0.001

Sum of the work: 3.614 eV. Energy above the relaxed shape: 3.761 eV